## Bond strengths, computed (isolated molecules, 298.15 K, ±0.5 kcal/mol)

### C1CC2CNSC2CS1

{"bond": "C-H", "radicals_formed": "[CH]1CC2CNSC2CS1 + hydrogen atom ([H])", "bond_dissociation_enthalpy_kcal_per_mol": 92.1}
{"bond": "C-H", "radicals_formed": "[CH]1CSCC2SNCC12 + hydrogen atom ([H])", "bond_dissociation_enthalpy_kcal_per_mol": 98.7}
{"bond": "C-H", "radicals_formed": "C1C[C]2CNSC2CS1 + hydrogen atom ([H])", "bond_dissociation_enthalpy_kcal_per_mol": 94.9}
{"bond": "C-H", "radicals_formed": "[CH]1NSC2CSCCC12 + hydrogen atom ([H])", "bond_dissociation_enthalpy_kcal_per_mol": 93.3}
{"bond": "N-H", "radicals_formed": "C1CC2C[N]SC2CS1 + hydrogen atom ([H])", "bond_dissociation_enthalpy_kcal_per_mol": 78.2}
{"bond": "C-H", "radicals_formed": "C1CC2CNS[C]2CS1 + hydrogen atom ([H])", "bond_dissociation_enthalpy_kcal_per_mol": 89.0}
{"bond": "C-H", "radicals_formed": "[CH]1SCCC2CNSC12 + hydrogen atom ([H])", "bond_dissociation_enthalpy_kcal_per_mol": 93.3}

### C=CCC1CC=CCC1

{"bond": "C-C", "radicals_formed": "vinyl radical ([CH]=C) + [CH2]C1CC=CCC1", "bond_dissociation_enthalpy_kcal_per_mol": 100.7}
{"bond": "C-C", "radicals_formed": "allyl radical ([CH2]C=C) + [CH]1CC=CCC1", "bond_dissociation_enthalpy_kcal_per_mol": 74.4}
{"bond": "C-H", "radicals_formed": "[CH]=CCC1CC=CCC1 + hydrogen atom ([H])", "bond_dissociation_enthalpy_kcal_per_mol": 111.1}
{"bond": "C-H", "radicals_formed": "C=[C]CC1CC=CCC1 + hydrogen atom ([H])", "bond_dissociation_enthalpy_kcal_per_mol": 107.7}
{"bond": "C-H", "radicals_formed": "C=C[CH]C1CC=CCC1 + hydrogen atom ([H])", "bond_dissociation_enthalpy_kcal_per_mol": 85.7}
{"bond": "C-H", "radicals_formed": "C=CC[C]1CC=CCC1 + hydrogen atom ([H])", "bond_dissociation_enthalpy_kcal_per_mol": 97.6}
{"bond": "C-H", "radicals_formed": "C=CCC1[CH]C=CCC1 + hydrogen atom ([H])", "bond_dissociation_enthalpy_kcal_per_mol": 84.4}
{"bond": "C-H", "radicals_formed": "C=CCC1C[C]=CCC1 + hydrogen atom ([H])", "bond_dissociation_enthalpy_kcal_per_mol": 109.3}
{"bond": "C-H", "radicals_formed": "C=CCC1CC=[C]CC1 + hydrogen atom ([H])", "bond_dissociation_enthalpy_kcal_per_mol": 109.5}
{"bond": "C-H", "radicals_formed": "C=CCC1C[CH]C=CC1 + hydrogen atom ([H])", "bond_dissociation_enthalpy_kcal_per_mol": 83.9}
{"bond": "C-H", "radicals_formed": "C=CCC1[CH]CC=CC1 + hydrogen atom ([H])", "bond_dissociation_enthalpy_kcal_per_mol": 98.9}